Reaction thermochemistry (computed, gas phase, 298.15 K, ±3 kJ/mol)

reaction                                                 type                             ΔH (kJ/mol)  Gibbs energy of reaction (kJ/mol)
N#CC(Cc1ccc(Cl)cc1)N=O + C = C#N + CC(Cc1ccc(Cl)cc1)N=O  exchange of groups with methane  13.3         10.2